# Conformers of CC(=O)S[C@H](c1ccccc1)[C@H](O)C(=O)N[C@@]1(C)CNC[C@@H](C)C1, computed (isolated molecules, atoms numbered as in the SMILES, hydrogens last, from a machine-learned potential, ±0.004 eV)

| conformer | shape | ΔE (eV) |
| --- | --- | --- |
| 1 | C1-C2-S4-C5 -165°; C2-S4-C5-C6 55°; S4-C5-C6-C7 -127°; S4-C5-C12-O13 67°; C5-C12-O13-H35 -5°; N16 on C17 equatorial; C18 on C17 axial; C23 on C22 equatorial; hydrogen bond O13-H···O3 1.77 Å; hydrogen bond N16-H···O13 2.06 Å | 0.000 |
| 2 | C1-C2-S4-C5 -178°; C2-S4-C5-C6 -156°; S4-C5-C6-C7 -35°; S4-C5-C12-O13 -162°; C5-C12-O13-H35 -115°; hydrogen bond O13-H···O15 1.91 Å; hydrogen bond N20-H···O15 2.12 Å | 0.148 |
| 3 | C1-C2-S4-C5 176°; C2-S4-C5-C6 -116°; S4-C5-C6-C7 -86°; S4-C5-C12-O13 62°; C5-C12-O13-H35 -136°; hydrogen bond O13-H···O15 1.88 Å | 0.157 |
| 4 | C1-C2-S4-C5 -178°; C2-S4-C5-C6 -97°; S4-C5-C6-C7 -76°; S4-C5-C12-O13 -75°; C5-C12-O13-H35 167°; N16 on C17 equatorial; C18 on C17 axial; C23 on C22 equatorial | 0.173 |
| 5 | C1-C2-S4-C5 171°; C2-S4-C5-C6 -155°; S4-C5-C6-C7 -65°; S4-C5-C12-O13 -38°; C5-C12-O13-H35 -42°; hydrogen bond O13-H···O3 1.89 Å; hydrogen bond N16-H···O13 2.12 Å; hydrogen bond N20-H···O15 2.10 Å | 0.223 |